Bond dissociation enthalpy by substituent, calculated (gas phase, 298.15 K, from a machine-learned potential, ±2 kJ/mol)

| substituent | molecule | product | bond dissociation enthalpy (kJ/mol) |
| --- | --- | --- | --- |
| bromo | COC(=O)c1ccc(Br)cc1 | COC(=O)c1[c]cc(Br)cc1 + [H] | 476 |
| mercapto | COC(=O)c1ccc(S)cc1 | COC(=O)c1[c]cc(S)cc1 + [H] | 476 |
| trifluoromethyl | COC(=O)c1ccc(C(F)(F)F)cc1 | COC(=O)c1[c]cc(C(F)(F)F)cc1 + [H] | 478 |
| phenoxy | COC(=O)c1ccc(Oc2ccccc2)cc1 | COC(=O)c1[c]cc(Oc2ccccc2)cc1 + [H] | 475 |
| isopropyl | COC(=O)c1ccc(C(C)C)cc1 | COC(=O)c1[c]cc(C(C)C)cc1 + [H] | 475 |
| methoxycarbonyl | COC(=O)c1ccc(C(=O)OC)cc1 | COC(=O)c1[c]cc(C(=O)OC)cc1 + [H] | 477 |
| acetoxy | COC(=O)c1ccc(OC(C)=O)cc1 | COC(=O)c1[c]cc(OC(C)=O)cc1 + [H] | 476 |
| peroxycarboxy | COC(=O)c1ccc(C(=O)OO)cc1 | COC(=O)c1[c]cc(C(=O)OO)cc1 + [H] | 478 |
| carboxy | COC(=O)c1ccc(C(=O)O)cc1 | COC(=O)c1[c]cc(C(=O)O)cc1 + [H] | 477 |
| dimethylphosphino | COC(=O)c1ccc(P(C)C)cc1 | COC(=O)c1[c]cc(P(C)C)cc1 + [H] | 474 |
| ethyl | CCc1ccc(C(=O)OC)cc1 | CCc1c[c]c(C(=O)OC)cc1 + [H] | 475 |
| carbamoyl | COC(=O)c1ccc(C(N)=O)cc1 | COC(=O)c1[c]cc(C(N)=O)cc1 + [H] | 476 |
| cyano | COC(=O)c1ccc(C#N)cc1 | COC(=O)c1[c]cc(C#N)cc1 + [H] | 479 |
| tert-butyl | COC(=O)c1ccc(C(C)(C)C)cc1 | COC(=O)c1[c]cc(C(C)(C)C)cc1 + [H] | 474 |
| acetyl | COC(=O)c1ccc(C(C)=O)cc1 | COC(=O)c1[c]cc(C(C)=O)cc1 + [H] | 477 |
| phenyl | COC(=O)c1ccc(-c2ccccc2)cc1 | COC(=O)c1[c]cc(-c2ccccc2)cc1 + [H] | 475 |
| chloro | COC(=O)c1ccc(Cl)cc1 | COC(=O)c1[c]cc(Cl)cc1 + [H] | 477 |
| methylsulfonyl | COC(=O)c1ccc(S(C)(=O)=O)cc1 | COC(=O)c1[c]cc(S(C)(=O)=O)cc1 + [H] | 478 |
| methoxy | COC(=O)c1ccc(OC)cc1 | COC(=O)c1[c]cc(OC)cc1 + [H] | 475 |
| methyl | COC(=O)c1ccc(C)cc1 | COC(=O)c1[c]cc(C)cc1 + [H] | 475 |
| hydroxy | COC(=O)c1ccc(O)cc1 | COC(=O)c1[c]cc(O)cc1 + [H] | 476 |
| cyanomethyl | COC(=O)c1ccc(CC#N)cc1 | COC(=O)c1[c]cc(CC#N)cc1 + [H] | 477 |
| nitro | COC(=O)c1ccc([N+](=O)[O-])cc1 | COC(=O)c1[c]cc([N+](=O)[O-])cc1 + [H] | 479 |
| ethynyl | C#Cc1ccc(C(=O)OC)cc1 | C#Cc1c[c]c(C(=O)OC)cc1 + [H] | 477 |
| cyclopropyl | COC(=O)c1ccc(C2CC2)cc1 | COC(=O)c1[c]cc(C2CC2)cc1 + [H] | 475 |
| phosphonooxy | COC(=O)c1ccc(OP(=O)(O)O)cc1 | COC(=O)c1[c]cc(OP(=O)(O)O)cc1 + [H] | 476 |
| formyl | COC(=O)c1ccc(C=O)cc1 | COC(=O)c1[c]cc(C=O)cc1 + [H] | 476 |
| sulfooxy | COC(=O)c1ccc(OS(=O)(=O)O)cc1 | COC(=O)c1[c]cc(OS(=O)(=O)O)cc1 + [H] | 478 |
| H | COC(=O)c1ccccc1 | COC(=O)c1[c]cccc1 + [H] | 476 |
| 2-oxopropyl | COC(=O)c1ccc(CC(C)=O)cc1 | COC(=O)c1[c]cc(CC(C)=O)cc1 + [H] | 476 |
| dimethylamino | COC(=O)c1ccc(N(C)C)cc1 | COC(=O)c1[c]cc(N(C)C)cc1 + [H] | 474 |
| benzyl | COC(=O)c1ccc(Cc2ccccc2)cc1 | COC(=O)c1[c]cc(Cc2ccccc2)cc1 + [H] | 475 |
| methylperoxy | COOc1ccc(C(=O)OC)cc1 | COOc1c[c]c(C(=O)OC)cc1 + [H] | 475 |
| nitrooxy | COC(=O)c1ccc(O[N+](=O)[O-])cc1 | COC(=O)c1[c]cc(O[N+](=O)[O-])cc1 + [H] | 478 |
| methylthio | COC(=O)c1ccc(SC)cc1 | COC(=O)c1[c]cc(SC)cc1 + [H] | 476 |
| amino | COC(=O)c1ccc(N)cc1 | COC(=O)c1[c]cc(N)cc1 + [H] | 475 |
| acetamido | COC(=O)c1ccc(NC(C)=O)cc1 | COC(=O)c1[c]cc(NC(C)=O)cc1 + [H] | 475 |
| hydroxymethyl | COC(=O)c1ccc(CO)cc1 | COC(=O)c1[c]cc(CO)cc1 + [H] | 475 |
| aminomethyl | COC(=O)c1ccc(CN)cc1 | COC(=O)c1[c]cc(CN)cc1 + [H] | 474 |
| fluoro | COC(=O)c1ccc(F)cc1 | COC(=O)c1[c]cc(F)cc1 + [H] | 477 |

| substituent | molecule | product | bond dissociation enthalpy (kJ/mol) |
| --- | --- | --- | --- |
| methylsulfinyl | CC(C)CC(=S)OCS(C)=O | CC(C)[CH]C(=S)OCS(C)=O + [H] | 367 |
| 4-cyanophenyl | CC(C)CC(=S)OCc1ccc(C#N)cc1 | CC(C)[CH]C(=S)OCc1ccc(C#N)cc1 + [H] | 368 |
| propargyl | C#CCCOC(=S)CC(C)C | C#CCCOC(=S)[CH]C(C)C + [H] | 370 |
| H | COC(=S)CC(C)C | COC(=S)[CH]C(C)C + [H] | 369 |
| trifluoromethoxy | CC(C)CC(=S)OCOC(F)(F)F | CC(C)[CH]C(=S)OCOC(F)(F)F + [H] | 363 |
| ethyl | CCCOC(=S)CC(C)C | CCCOC(=S)[CH]C(C)C + [H] | 369 |

| substituent | molecule | product | bond dissociation enthalpy (kJ/mol) |
| --- | --- | --- | --- |
| dimethylamino | CN(C)c1cnc(S)cn1 | CN(C)c1[c]nc(S)cn1 + [H] | 439 |
| cyano | N#Cc1cnc(S)cn1 | N#Cc1[c]nc(S)cn1 + [H] | 457 |
| aminomethyl | NCc1cnc(S)cn1 | NCc1[c]nc(S)cn1 + [H] | 451 |
| phenyl | Sc1cnc(-c2ccccc2)cn1 | Sc1cnc(-c2ccccc2)[c]n1 + [H] | 444 |
| methylsulfonyl | CS(=O)(=O)c1cnc(S)cn1 | CS(=O)(=O)c1[c]nc(S)cn1 + [H] | 463 |
| acetyl | CC(=O)c1cnc(S)cn1 | CC(=O)c1[c]nc(S)cn1 + [H] | 459 |
| fluoro | Fc1cnc(S)cn1 | Fc1[c]nc(S)cn1 + [H] | 456 |
| trifluoromethyl | FC(F)(F)c1cnc(S)cn1 | FC(F)(F)c1[c]nc(S)cn1 + [H] | 457 |
| benzyl | Sc1cnc(Cc2ccccc2)cn1 | Sc1cnc(Cc2ccccc2)[c]n1 + [H] | 450 |
| formyl | O=Cc1cnc(S)cn1 | O=Cc1[c]nc(S)cn1 + [H] | 459 |
| ethynyl | C#Cc1cnc(S)cn1 | C#Cc1[c]nc(S)cn1 + [H] | 455 |
| tert-butyl | CC(C)(C)c1cnc(S)cn1 | CC(C)(C)c1[c]nc(S)cn1 + [H] | 446 |
| acetoxy | CC(=O)Oc1cnc(S)cn1 | CC(=O)Oc1[c]nc(S)cn1 + [H] | 455 |
| amino | Nc1cnc(S)cn1 | Nc1[c]nc(S)cn1 + [H] | 446 |
| methylthio | CSc1cnc(S)cn1 | CSc1[c]nc(S)cn1 + [H] | 450 |
| cyclopropyl | Sc1cnc(C2CC2)cn1 | Sc1cnc(C2CC2)[c]n1 + [H] | 450 |
| methoxy | COc1cnc(S)cn1 | COc1[c]nc(S)cn1 + [H] | 453 |
| methoxycarbonyl | COC(=O)c1cnc(S)cn1 | COC(=O)c1[c]nc(S)cn1 + [H] | 459 |
| nitro | O=[N+]([O-])c1cnc(S)cn1 | O=[N+]([O-])c1[c]nc(S)cn1 + [H] | 461 |
| mercapto | Sc1cnc(S)cn1 | Sc1[c]nc(S)cn1 + [H] | 451 |
| acetamido | CC(=O)Nc1cnc(S)cn1 | CC(=O)Nc1[c]nc(S)cn1 + [H] | 458 |
| chloro | Sc1cnc(Cl)cn1 | Sc1cnc(Cl)[c]n1 + [H] | 457 |
| hydroxymethyl | OCc1cnc(S)cn1 | OCc1[c]nc(S)cn1 + [H] | 450 |
| carbamoyl | NC(=O)c1cnc(S)cn1 | NC(=O)c1[c]nc(S)cn1 + [H] | 462 |
| isopropyl | CC(C)c1cnc(S)cn1 | CC(C)c1[c]nc(S)cn1 + [H] | 451 |
| H | Sc1cnccn1 | Sc1cnc[c]n1 + [H] | 452 |
| hydroxy | Oc1cnc(S)cn1 | Oc1[c]nc(S)cn1 + [H] | 455 |
| vinyl | C=Cc1cnc(S)cn1 | C=Cc1[c]nc(S)cn1 + [H] | 449 |
| bromo | Sc1cnc(Br)cn1 | Sc1cnc(Br)[c]n1 + [H] | 457 |
| carboxy | O=C(O)c1cnc(S)cn1 | O=C(O)c1[c]nc(S)cn1 + [H] | 463 |
| ethyl | CCc1cnc(S)cn1 | CCc1[c]nc(S)cn1 + [H] | 450 |